Conformers, computed (isolated molecules, atoms numbered as in the SMILES, hydrogens last, ±0.4 kJ/mol):

**CN(C)/C=C/[C@@H](C=O)CF**

| conformer | shape | relative energy (kJ/mol) |
| --- | --- | --- |
| 1 | C1-N2-C4-C5 -147°; C4-C5-C6-C7 114°; C5-C6-C7-O8 117°; C5-C6-C9-F10 65° | 0.00 |
| 2 | C1-N2-C4-C5 -150°; C4-C5-C6-C7 -45°; C5-C6-C7-O8 100°; C5-C6-C9-F10 170° | 0.81 |
| 3 | C1-N2-C4-C5 9°; C4-C5-C6-C7 -36°; C5-C6-C7-O8 102°; C5-C6-C9-F10 168° | 1.60 |
| 4 | C1-N2-C4-C5 9°; C4-C5-C6-C7 111°; C5-C6-C7-O8 -134°; C5-C6-C9-F10 -60° | 4.31 |
| 5 | C1-N2-C4-C5 -149°; C4-C5-C6-C7 -131°; C5-C6-C7-O8 129°; C5-C6-C9-F10 68° | 7.82 |

**CN(C)/C=C/[C@@H](C=O)CN**

| conformer | shape | relative energy (kJ/mol) |
| --- | --- | --- |
| 1 | C1-N2-C4-C5 148°; C4-C5-C6-C7 116°; C5-C6-C7-O8 113°; C5-C6-C9-N10 177°; C6-C9-N10-H23 75° | 0.00 |
| 2 | C1-N2-C4-C5 -145°; C4-C5-C6-C7 99°; C5-C6-C7-O8 125°; C5-C6-C9-N10 -58°; C6-C9-N10-H23 167° | 1.33 |
| 3 | C1-N2-C4-C5 10°; C4-C5-C6-C7 124°; C5-C6-C7-O8 120°; C5-C6-C9-N10 67°; C6-C9-N10-H23 -62° | 2.68 |
| 4 | C1-N2-C4-C5 9°; C4-C5-C6-C7 118°; C5-C6-C7-O8 112°; C5-C6-C9-N10 179°; C6-C9-N10-H23 61° | 3.03 |
| 5 | C1-N2-C4-C5 9°; C4-C5-C6-C7 -37°; C5-C6-C7-O8 115°; C5-C6-C9-N10 174°; C6-C9-N10-H23 -58° | 5.52 |

**CN(C)/C=C\[C@@H](C=O)CN**

| conformer | shape | relative energy (kJ/mol) |
| --- | --- | --- |
| 1 | C1-N2-C4-C5 -152°; C4-C5-C6-C7 133°; C5-C6-C7-O8 119°; C5-C6-C9-N10 65°; C6-C9-N10-H23 -65° | 0.00 |
| 2 | C1-N2-C4-C5 8°; C4-C5-C6-C7 99°; C5-C6-C7-O8 112°; C5-C6-C9-N10 178°; C6-C9-N10-H23 -167° | 1.67 |
| 3 | C1-N2-C4-C5 -8°; C4-C5-C6-C7 136°; C5-C6-C7-O8 -134°; C5-C6-C9-N10 63°; C6-C9-N10-H23 179° | 3.91 |
| 4 | C1-N2-C4-C5 -158°; C4-C5-C6-C7 107°; C5-C6-C7-O8 129°; C5-C6-C9-N10 -59°; C6-C9-N10-H23 166° | 5.41 |
| 5 | C1-N2-C4-C5 144°; C4-C5-C6-C7 -23°; C5-C6-C7-O8 128°; C5-C6-C9-N10 168°; C6-C9-N10-H23 -59° | 5.50 |

**CN(C)/C=C/[C@@H](C=O)S(C)(=O)=O**

| conformer | shape | relative energy (kJ/mol) |
| --- | --- | --- |
| 1 | C1-N2-C4-C5 -151°; C4-C5-C6-C7 159°; C5-C6-C7-O8 22°; C5-C6-S9-C10 -54° | 0.00 |
| 2 | C1-N2-C4-C5 152°; C4-C5-C6-C7 162°; C5-C6-C7-O8 20°; C5-C6-S9-C10 -52° | 0.21 |
| 3 | C1-N2-C4-C5 -9°; C4-C5-C6-C7 134°; C5-C6-C7-O8 -145°; C5-C6-S9-C10 175° | 2.47 |
| 4 | C1-N2-C4-C5 8°; C4-C5-C6-C7 -8°; C5-C6-C7-O8 37°; C5-C6-S9-C10 -61° | 6.82 |

**CN(C)/C=C\[C@@H](C=O)S(C)(=O)=O**

| conformer | shape | relative energy (kJ/mol) |
| --- | --- | --- |
| 1 | C1-N2-C4-C5 -159°; C4-C5-C6-C7 152°; C5-C6-C7-O8 24°; C5-C6-S9-C10 -50° | 0.00 |
| 2 | C1-N2-C4-C5 149°; C4-C5-C6-C7 157°; C5-C6-C7-O8 23°; C5-C6-S9-C10 -52° | 0.76 |
| 3 | C1-N2-C4-C5 76°; C4-C5-C6-C7 37°; C5-C6-C7-O8 -145°; C5-C6-S9-C10 169° | 7.08 |
| 4 | C1-N2-C4-C5 156°; C4-C5-C6-C7 114°; C5-C6-C7-O8 -21°; C5-C6-S9-C10 64° | 11.35 |

**CN(C)/C=C\[C@@H](C=O)[Si](C)(C)C**

| conformer | shape | relative energy (kJ/mol) |
| --- | --- | --- |
| 1 | C1-N2-C4-C5 -87°; C4-C5-C6-C7 146°; C5-C6-C7-O8 25°; C5-C6-Si9-C10 -55° | 0.00 |
| 2 | C1-N2-C4-C5 153°; C4-C5-C6-C7 145°; C5-C6-C7-O8 -153°; C5-C6-Si9-C10 177° | 2.33 |
| 3 | C1-N2-C4-C5 -156°; C4-C5-C6-C7 148°; C5-C6-C7-O8 -155°; C5-C6-Si9-C10 180° | 2.62 |
| 4 | C1-N2-C4-C5 12°; C4-C5-C6-C7 83°; C5-C6-C7-O8 -143°; C5-C6-Si9-C10 57° | 5.48 |
| 5 | C1-N2-C4-C5 38°; C4-C5-C6-C7 119°; C5-C6-C7-O8 -153°; C5-C6-Si9-C10 180° | 12.20 |